Bond strengths (calculated, isolated molecules, 298.15 K, some bonds left out, ±1.9 kJ/mol)

O=CNC(=O)O:

bond,radicals formed,bond dissociation enthalpy (kJ/mol)
C-N,[CH]=O + [NH]C(=O)O,430
C-N,[NH]C=O + O=[C]O,448
C-O,O=[C]NC=O + [OH],461
C-H,O=[C]NC(=O)O + [H],407
N-H,O=C[N]C(=O)O + [H],497
O-H,[O]C(=O)NC=O + [H],471

O=C(O)c1cocc1F:

bond,radicals formed,bond dissociation enthalpy (kJ/mol)
C-O,O=[C]c1cocc1F + [OH],456
C-C,O=[C]O + Fc1[c]coc1,473
C-F,O=C(O)c1[c]coc1 + [F],528
O-H,[O]C(=O)c1cocc1F + [H],464
C-H,O=C(O)c1[c]occ1F + [H],506
C-H,O=C(O)c1co[c]c1F + [H],512

CC(=O)N1CCNCC1:

bond,radicals formed,bond dissociation enthalpy (kJ/mol)
C-C,[CH3] + O=[C]N1CCNCC1,359
C-N,C[C]=O + C1CNCC[N]1,379
C-H,[CH2]C(=O)N1CCNCC1 + [H],415
C-H,CC(=O)N1[CH]CNCC1 + [H],390
C-H,CC(=O)N1C[CH]NCC1 + [H],387
N-H,CC(=O)N1CC[N]CC1 + [H],399

CCC(CCF)N=O:

bond,radicals formed,bond dissociation enthalpy (kJ/mol)
C-C,[CH2]C + O=N[CH]CCF,248
C-C,CC[CH]N=O + [CH2]CF,251
C-C,[CH2]C(CC)N=O + [CH2]F,375
C-F,[CH2]CC(CC)N=O + [F],472
C-N,CC[CH]CCF + [N]=O,168
C-H,[CH2]CC(CCF)N=O + [H],426
C-H,CC[C](CCF)N=O + [H],286
C-H,CCC(C[CH]F)N=O + [H],418

N#CCC(=S)OCO:

bond,radicals formed,bond dissociation enthalpy (kJ/mol)
C-C,[C]#N + [CH2]C(=S)OCO,442
C-C,[CH2]C#N + OCO[C]=S,332
C-O,N#CC[C]=S + [O]CO,399
C-O,N#CCC([O])=S + [CH2]O,285
C-O,[CH2]OC(=S)CC#N + [OH],421
C-H,N#C[CH]C(=S)OCO + [H],357
C-H,N#CCC(=S)O[CH]O + [H],414
O-H,N#CCC(=S)OC[O] + [H],441

C#CC=CC=O:

bond,radicals formed,bond dissociation enthalpy (kJ/mol)
C-C,[C]#C + [CH]=CC=O,580
C-C,[CH]=CC#C + [CH]=O,413
C-H,[C]#CC=CC=O + [H],560
C-H,C#C[C]=CC=O + [H],424
C-H,C#CC=[C]C=O + [H],479
C-H,C#CC=C[C]=O + [H],379

COC(C)(O)C(C)C:

bond,radicals formed,bond dissociation enthalpy (kJ/mol)
C-O,[CH3] + CC(C)C(C)([O])O,345
C-O,C[O] + C[C](O)C(C)C,375
C-C,CO[C](O)C(C)C + [CH3],367
C-O,CO[C](C)C(C)C + [OH],419
C-C,CO[C](C)O + C[CH]C,356
C-C,C[CH]C(C)(O)OC + [CH3],368
C-H,[CH2]OC(C)(O)C(C)C + [H],402
C-H,[CH2]C(O)(OC)C(C)C + [H],430
O-H,COC(C)([O])C(C)C + [H],444
C-H,COC(C)(O)[C](C)C + [H],404
C-H,[CH2]C(C)C(C)(O)OC + [H],423